**Isomers (computed, gas phase, 298.15 K, machine-learned potential, ±0.012 eV)**

C5H7NOS

isomer: enthalpy above the lowest of these (eV)
CC(=O)/N=C/C=C\S: 0.000
CC(=O)/N=C/C=C/S: 0.035
CC(=O)/N=C\C=C\S: 0.113
CC(=O)/N=C\C=C/S: 0.180

C11H10N2O4S

C=C[C@H](S/C=C\[N+](=O)[O-])c1ccc([N+](=O)[O-])cc1: 0.000
C=C[C@H](S/C=C/[N+](=O)[O-])c1ccc([N+](=O)[O-])cc1: 0.034

C12H20N2O3S

CC(=O)S[C@H]1CC[C@]23COCO[C@H]2CNC[C@H]3N1: 0.000
CC(=O)S[C@H]1CC[C@]23COCO[C@H]2CNC[C@@H]3N1: 0.278
CC(=O)S[C@H]1CC[C@]23COCO[C@@H]2CNC[C@H]3N1: 0.630

C10H21N2O3P

CCO[C@H]1COC[C@H](/C=N/O)[C@]1(N)P(C)C: 0.000
CCO[C@H]1COC[C@H](/C=N\O)[C@]1(N)P(C)C: 0.059
CCO[C@H]1COC[C@H](/C=N/O)[C@@]1(N)P(C)C: 0.075
CCO[C@H]1COC[C@H](/C=N\O)[C@@]1(N)P(C)C: 0.091

C10H23NO2SSi

C[Si](C)(C)[C@H]1[C@H](CN)CC[C@@H]1S(C)(=O)=O: 0.000
C[Si](C)(C)[C@H]1[C@@H](CN)CC[C@@H]1S(C)(=O)=O: 0.116
C[Si](C)(C)[C@H]1[C@H](CN)CC[C@H]1S(C)(=O)=O: 0.152
C[Si](C)(C)[C@H]1[C@@H](CN)CC[C@H]1S(C)(=O)=O: 0.172

C13H22F3N3O2S

CN(C)C(=O)N(C)N[C@]12CCC[C@@H]1C[C@H](OC(F)(F)F)CS2: 0.000
CN(C)C(=O)N(C)N[C@]12CCC[C@H]1C[C@H](OC(F)(F)F)CS2: 0.007
CN(C)C(=O)N(C)N[C@]12CCC[C@@H]1C[C@@H](OC(F)(F)F)CS2: 0.035
CN(C)C(=O)N(C)N[C@]12CCC[C@H]1C[C@@H](OC(F)(F)F)CS2: 0.085

C12H20N2O4S

CC(=O)N[C@H]1CSCC[C@H]([C@H](O)C2([N+](=O)[O-])CC2)C1: 0.000
CC(=O)N[C@H]1CSCC[C@H]([C@@H](O)C2([N+](=O)[O-])CC2)C1: 0.098
CC(=O)N[C@H]1CSCC[C@@H]([C@@H](O)C2([N+](=O)[O-])CC2)C1: 0.103
CC(=O)N[C@H]1CSCC[C@@H]([C@H](O)C2([N+](=O)[O-])CC2)C1: 0.139

C19H35NO2S2

CCO[C@H]1CCC[C@H]2S[C@@H](NC)[C@H](S[C@@H]3CC[C@@H](OCC)CC3)[C@@H]21: 0.000
CCO[C@H]1CCC[C@H]2S[C@H](NC)[C@H](S[C@@H]3CC[C@H](OCC)CC3)[C@H]21: 0.327
CCO[C@H]1CCC[C@H]2S[C@@H](NC)[C@H](S[C@@H]3CC[C@H](OCC)CC3)[C@@H]21: 0.381
CCO[C@H]1CCC[C@@H]2S[C@H](NC)[C@H](S[C@@H]3CC[C@@H](OCC)CC3)[C@H]12: 0.413